Bond dissociation enthalpy by substituent (computed, gas phase, 298.15 K, from a machine-learned potential, ±0.03 eV)

{"substituent": "vinyl", "molecule": "C=CCC(=O)Nc1cccc(C(=O)OC)c1", "product": "[CH2]C=C + COC(=O)c1cccc(N[C]=O)c1", "bond_dissociation_enthalpy_ev": 3.197}
{"substituent": "cyano", "molecule": "COC(=O)c1cccc(NC(=O)CC#N)c1", "product": "COC(=O)c1cccc(N[C]=O)c1 + [CH2]C#N", "bond_dissociation_enthalpy_ev": 3.445}
{"substituent": "formyl", "molecule": "COC(=O)c1cccc(NC(=O)CC=O)c1", "product": "COC(=O)c1cccc(N[C]=O)c1 + [CH2]C=O", "bond_dissociation_enthalpy_ev": 3.513}
{"substituent": "methylthio", "molecule": "COC(=O)c1cccc(NC(=O)CSC)c1", "product": "COC(=O)c1cccc(N[C]=O)c1 + [CH2]SC", "bond_dissociation_enthalpy_ev": 3.548}
{"substituent": "mercapto", "molecule": "COC(=O)c1cccc(NC(=O)CS)c1", "product": "COC(=O)c1cccc(N[C]=O)c1 + [CH2]S", "bond_dissociation_enthalpy_ev": 3.554}
{"substituent": "acetamido", "molecule": "COC(=O)c1cccc(NC(=O)CNC(C)=O)c1", "product": "COC(=O)c1cccc(N[C]=O)c1 + [CH2]NC(C)=O", "bond_dissociation_enthalpy_ev": 3.636}
{"substituent": "carboxy", "molecule": "COC(=O)c1cccc(NC(=O)CC(=O)O)c1", "product": "COC(=O)c1cccc(N[C]=O)c1 + [CH2]C(=O)O", "bond_dissociation_enthalpy_ev": 3.653}
{"substituent": "methoxy", "molecule": "COCC(=O)Nc1cccc(C(=O)OC)c1", "product": "[CH2]OC + COC(=O)c1cccc(N[C]=O)c1", "bond_dissociation_enthalpy_ev": 3.720}
{"substituent": "cyclopropyl", "molecule": "COC(=O)c1cccc(NC(=O)CC2CC2)c1", "product": "COC(=O)c1cccc(N[C]=O)c1 + [CH2]C1CC1", "bond_dissociation_enthalpy_ev": 3.721}
{"substituent": "acetoxy", "molecule": "COC(=O)c1cccc(NC(=O)COC(C)=O)c1", "product": "COC(=O)c1cccc(N[C]=O)c1 + [CH2]OC(C)=O", "bond_dissociation_enthalpy_ev": 3.736}
{"substituent": "tert-butyl", "molecule": "COC(=O)c1cccc(NC(=O)CC(C)(C)C)c1", "product": "COC(=O)c1cccc(N[C]=O)c1 + [CH2]C(C)(C)C", "bond_dissociation_enthalpy_ev": 3.822}
{"substituent": "hydroxymethyl", "molecule": "COC(=O)c1cccc(NC(=O)CCO)c1", "product": "COC(=O)c1cccc(N[C]=O)c1 + [CH2]CO", "bond_dissociation_enthalpy_ev": 3.923}